## Isomers, calculated (gas phase, 298.15 K)

### C7H6BNO2 (±0.5 kcal/mol)

| isomer | ΔH relative to the lowest isomer listed (kcal/mol) |
| --- | --- |
| C#Cc1cc(B(O)O)ccn1 | 41.6 |
| N#Cc1cccc(B(O)O)c1 | 0.0 |
| C#Cc1cccnc1B(O)O | 36.9 |

### C13H13N (±0.2 kcal/mol)

| isomer | ΔH relative to the lowest isomer listed (kcal/mol) |
| --- | --- |
| C=C(C)c1cccc(/C=C\CC#N)c1 | 1.2 |
| C=C(C)c1cccc(/C=C/CC#N)c1 | 0.0 |

### C19H35NOSSi (±0.3 kcal/mol)

| isomer | ΔH relative to the lowest isomer listed (kcal/mol) |
| --- | --- |
| C[Si](C)(C)[C@H](CO)[C@H]1NCCCC[C@@H]2CCS[C@]21/C=C/C1CC1 | 0.0 |
| C[Si](C)(C)[C@H](CO)[C@H]1NCCCC[C@@H]2CCS[C@]21/C=C\C1CC1 | 6.8 |
| C[Si](C)(C)[C@H](CO)[C@H]1NCCCC[C@H]2CCS[C@@]21/C=C/C1CC1 | 1.8 |
| C[Si](C)(C)[C@H](CO)[C@H]1NCCCC[C@H]2CCS[C@]21/C=C\C1CC1 | 10.2 |